Computed enthalpies of isomers (gas phase, 298.15 K)

C17H25NO2 (±0.3 kcal/mol)

isomer: relative enthalpy (kcal/mol)
- CC(C)(C)[C@@H]1C[C@H](O)NC[C@H]1C(=O)Cc1ccccc1: 0.0
- CC(C)(C)[C@@H]1C[C@H](O)NC[C@@H]1C(=O)Cc1ccccc1: 0.2
- CC(C)(C)[C@@H]1C[C@@H](O)NC[C@H]1C(=O)Cc1ccccc1: 1.0
- CC(C)(C)[C@@H]1C[C@@H](O)NC[C@@H]1C(=O)Cc1ccccc1: 2.1

C9H5F3N2O (±0.7 kcal/mol)

- FC(F)(F)Oc1cccc2cncnc12: 0.0
- FC(F)(F)c1nccc(-c2ccco2)n1: 14.0
- FC(F)(F)Oc1cc2ccccc2nn1: 18.9

C8H14OSi (±0.2 kcal/mol)

- C=CC/C=C/[C@@H]([SiH3])OC=C: 0.0
- C=CC/C=C\[C@@H]([SiH3])OC=C: 1.1